# Computed heats of reaction (isolated molecules, 298.15 K, ±0.5 to 1.1 kcal/mol)

reaction	ΔH (kcal/mol)
O=Cc1cccc(NC(=O)Cc2ccccc2)c1 + hydrogen peroxide (OO) -> O=C(Cc1ccccc1)Nc1cccc(C(=O)O)c1 + water (O)	-86.9
O=Cc1cccc(NC(=O)Cc2ccccc2)c1 + nitric acid (O[N+](=O)[O-]) -> O=Cc1cc(NC(=O)Cc2ccccc2)cc([N+](=O)[O-])c1 + water (O)	-28.8
O=Cc1cccc(NC(=O)Cc2ccccc2)c1 + nitric acid (O[N+](=O)[O-]) -> O=Cc1cccc(NC(=O)Cc2cccc([N+](=O)[O-])c2)c1 + water (O)	-28.5
O=Cc1cccc(NC(=O)Cc2ccccc2)c1 + chlorine (ClCl) -> O=Cc1cccc(NC(=O)Cc2cccc(Cl)c2)c1 + hydrogen chloride (Cl)	-28.8
C[Si](C)(C)N1C=CCC1 + chlorine (ClCl) -> C[Si](C)(C)N1C=CC(Cl)C1 + hydrogen chloride (Cl)	-33.2
C[Si](C)(C)N1C=CCC1 + hydrogen bromide (Br) -> C[Si](C)(C)N1CCC(Br)C1	-12.0
C[Si](C)(C)N1C=CCC1 + hydrogen bromide (Br) -> C[Si](C)(C)N1CCCC1Br	-20.9
C[Si](C)(C)N1C=CCC1 + bromine (BrBr) -> C[Si](C)(C)N1CCC(Br)C1Br	-32.8
[N-]=[N+]=NC(=O)c1ncccc1CN + nitric acid (O[N+](=O)[O-]) -> [N-]=[N+]=NC(=O)c1ncc([N+](=O)[O-])cc1CN + water (O)	-26.8
[N-]=[N+]=NC(=O)c1ncccc1CN + nitric acid (O[N+](=O)[O-]) -> [N-]=[N+]=NC(=O)c1nc([N+](=O)[O-])ccc1CN + water (O)	-27.6
[N-]=[N+]=NC(=O)c1ncccc1CN + hydrogen ([H][H]) -> NCc1cccnc1C(N)=O + nitrogen (N#N)	-89.0
[N-]=[N+]=NC(=O)c1ncccc1CN -> NCc1cccnc1N=C=O + nitrogen (N#N)	-62.6
NCc1ccc(F)o1 + chlorine (ClCl) -> NC(Cl)c1ccc(F)o1 + hydrogen chloride (Cl)	-32.3
NCc1ccc(F)o1 + nitric acid (O[N+](=O)[O-]) -> NCc1cc([N+](=O)[O-])c(F)o1 + water (O)	-24.5
NCc1ccc(F)o1 + chlorine (ClCl) -> NCc1oc(F)cc1Cl + hydrogen chloride (Cl)	-26.3
NCc1ccc(F)o1 + chlorine (ClCl) -> NCc1cc(Cl)c(F)o1 + hydrogen chloride (Cl)	-24.2
CCc1cccc2cc(NC(C)=O)[nH]c12 + nitric acid (O[N+](=O)[O-]) -> CCc1ccc([N+](=O)[O-])c2cc(NC(C)=O)[nH]c12 + water (O)	-33.5
CCc1cccc2cc(NC(C)=O)[nH]c12 + methane (C) -> ethane (CC) + CCc1cccc2cc(NC=O)[nH]c12	9.2
CCc1cccc2cc(NC(C)=O)[nH]c12 + chlorine (ClCl) -> CCc1ccc(Cl)c2cc(NC(C)=O)[nH]c12 + hydrogen chloride (Cl)	-30.7
CCc1cccc2cc(NC(C)=O)[nH]c12 + chlorine (ClCl) -> CC(=O)Nc1cc2cccc(CCCl)c2[nH]1 + hydrogen chloride (Cl)	-29.0
CC=CS(C)(=O)=O + hydrogen bromide (Br) -> CC(Br)CS(C)(=O)=O	-16.9
CC=CS(C)(=O)=O + 1,3-butadiene (C=CC=C) -> CC1CC=CCC1S(C)(=O)=O	-40.0
CC=CS(C)(=O)=O + hydrogen bromide (Br) -> CCC(Br)S(C)(=O)=O	-14.5
CC=CS(C)(=O)=O + bromine (BrBr) -> CC(Br)C(Br)S(C)(=O)=O	-24.0